# Computed vibrations of CP(C)[C@@H]1CCCC[C@H]1C#N, C9H16NP (gas phase, harmonic)

Frequencies (harmonic, cm-1): 43, 76, 130, 136, 180, 201, 230, 249, 262, 277, 296, 313, 348, 389, 435, 487, 542, 557, 690, 724, 746, 803, 836, 852, 864, 886, 905, 922, 959, 969, 973, 1052, 1066, 1076, 1109, 1116, 1136, 1205, 1234, 1268, 1294, 1315, 1319, 1334, 1337, 1355, 1374, 1379, 1394, 1396, 1466, 1473, 1476, 1488, 1490, 1493, 1497, 1508, 2286, 3000, 3012, 3024, 3024, 3028, 3028, 3031, 3042, 3081, 3087, 3095, 3100, 3110, 3112, 3135, 3156
Zero-point energy: 147.6 kcal/mol
Entropy at 298.15 K (vibrations below 60 cm^-1 counted as 60): 453.2 J/(mol K)
Rotational constants (GHz): 1.209, 0.828, 0.527